Isomers, computed (isolated molecules, 298.15 K, from a machine-learned potential, ±0.4 kcal/mol)

C4H10N2O3

isomer: relative enthalpy (kcal/mol)
- NCCNC(=O)COO: 54.9
- CN(C)[C@H](NO)C(=O)O: 34.4
- CO[C@H](N)C(=O)NCO: 0.0

C7H12O3

- C#CC[C@H](O)[C@@H](O)CCO: 55.7
- C=CCCOCOCC=O: 54.8
- COC(=O)COCC1CC1: 43.0
- C1CO[C@H]2OCOC[C@@H]2C1: 29.0
- CC(=O)/C=C\[C@H](O)CCO: 28.6
- O=C(O)[C@H](CCO)C1CC1: 21.3
- CCC(=O)C(=O)CCCO: 19.8
- COC(=O)[C@H](C)CCC=O: 11.9
- COC(=O)CCCC(C)=O: 4.7
- CC[C@H]1C[C@H](C(=O)O)CO1: 3.6
- CC(=O)O[C@H]1CCC[C@@H]1O: 1.6
- O=C(O)[C@H]1CC[C@@H](CO)C1: 0.0

C16H27BrN4OS2

- CN(C)c1sc(SCBr)c(CN)c1CCN[C@]12CCC[C@@H]1OCN2: 16.9
- CN(C)c1sc(SCBr)c(CN)c1CCN[C@]12CCC[C@H]1OCN2: 0.0